**Tautomeric equilibria (computed, isolated molecules, 298.15 K, machine-learned potential, ±1.9 kJ/mol)**

tautomer A	tautomer B	ΔH (A to B) (kJ/mol)	ΔG (A to B) (kJ/mol)	B at equilibrium (%)
COC(O)C=CC(O)=CF	COC(O)C=CC(=O)CF	-25	-28	>99
COC=C(O)C=CC(O)C1CCC1	COCC(=O)C=CC(O)C1CCC1	-19	-20	>99
COC=C(O)C=CC(O)O	COCC(=O)C=CC(O)O	-13	-12	>99